**Reaction enthalpies from bond strengths, computed (isolated molecules, 298.15 K, bond dissociation enthalpies in kJ/mol, ±2 kJ/mol)**

O=c1ccn(CCl)cc1 + ammonia, N → NCl + Cn1ccc(=O)cc1; broken Cl-C in O=c1ccn(CCl)cc1 318.8, N-H in ammonia, N 448.6; formed Cl-N in NCl 256.4, C-H in Cn1ccc(=O)cc1 389.3; ΔH 767.4 - 645.7 = 121.7 kJ/mol

O=c1ccn(Cc2ccccc2)cc1 + hydrogen chloride, Cl → O=c1ccn(Cl)cc1 + toluene, Cc1ccccc1; broken N-C in O=c1ccn(Cc2ccccc2)cc1 266.6, Cl-H in hydrogen chloride, Cl 431.1; formed N-Cl in O=c1ccn(Cl)cc1 179.1, C-H in toluene, Cc1ccccc1 374.7; ΔH 697.7 - 553.8 = 143.9 kJ/mol

O=c1ccn(F)cc1 + hydrogen, [H][H] → hydrogen fluoride, F + O=c1cc[nH]cc1; broken F-N in O=c1ccn(F)cc1 210.6, H-H in hydrogen, [H][H] 435.4; formed F-H in hydrogen fluoride, F 570.3, N-H in O=c1cc[nH]cc1 381.3; ΔH 646.0 - 951.6 = -305.6 kJ/mol